Computed bond dissociation enthalpies (isolated molecules, 298.15 K, some bonds left out, from a machine-learned potential, ±2 kJ/mol)

O=C(Nc1nnns1)C1CCCCCC1

{"bond": "C-N", "radicals_formed": "O=[C]C1CCCCCC1 + [NH]c1nnns1", "bond_dissociation_enthalpy_kj_per_mol": 380.9}
{"bond": "C-N", "radicals_formed": "[NH]C(=O)C1CCCCCC1 + [c]1nnns1", "bond_dissociation_enthalpy_kj_per_mol": 496.0}
{"bond": "C-C", "radicals_formed": "O=[C]Nc1nnns1 + [CH]1CCCCCC1", "bond_dissociation_enthalpy_kj_per_mol": 373.8}
{"bond": "N-H", "radicals_formed": "O=C([N]c1nnns1)C1CCCCCC1 + hydrogen atom, [H]", "bond_dissociation_enthalpy_kj_per_mol": 438.5}
{"bond": "C-H", "radicals_formed": "O=C(Nc1nnns1)[C]1CCCCCC1 + hydrogen atom, [H]", "bond_dissociation_enthalpy_kj_per_mol": 362.9}
{"bond": "C-H", "radicals_formed": "O=C(Nc1nnns1)C1[CH]CCCCC1 + hydrogen atom, [H]", "bond_dissociation_enthalpy_kj_per_mol": 398.9}
{"bond": "C-H", "radicals_formed": "O=C(Nc1nnns1)C1C[CH]CCCC1 + hydrogen atom, [H]", "bond_dissociation_enthalpy_kj_per_mol": 400.9}
{"bond": "C-H", "radicals_formed": "O=C(Nc1nnns1)C1CC[CH]CCC1 + hydrogen atom, [H]", "bond_dissociation_enthalpy_kj_per_mol": 402.3}

Sc1ncn[nH]1

{"bond": "C-S", "radicals_formed": "sulfanyl radical, [SH] + [c]1ncn[nH]1", "bond_dissociation_enthalpy_kj_per_mol": 389.1}
{"bond": "S-H", "radicals_formed": "[S]c1ncn[nH]1 + hydrogen atom, [H]", "bond_dissociation_enthalpy_kj_per_mol": 338.1}
{"bond": "C-H", "radicals_formed": "Sc1n[c]n[nH]1 + hydrogen atom, [H]", "bond_dissociation_enthalpy_kj_per_mol": 497.3}
{"bond": "N-H", "radicals_formed": "SC1=NC=N[N]1 + hydrogen atom, [H]", "bond_dissociation_enthalpy_kj_per_mol": 412.5}

C=CC(S)N=C=O

{"bond": "C-C", "radicals_formed": "vinyl radical, [CH]=C + O=C=N[CH]S", "bond_dissociation_enthalpy_kj_per_mol": 381.2}
{"bond": "C-S", "radicals_formed": "C=C[CH]N=C=O + sulfanyl radical, [SH]", "bond_dissociation_enthalpy_kj_per_mol": 229.3}
{"bond": "C-N", "radicals_formed": "C=C[CH]S + [N]=C=O", "bond_dissociation_enthalpy_kj_per_mol": 305.1}
{"bond": "C-H", "radicals_formed": "[CH]=CC(S)N=C=O + hydrogen atom, [H]", "bond_dissociation_enthalpy_kj_per_mol": 469.4}
{"bond": "C-H", "radicals_formed": "C=[C]C(S)N=C=O + hydrogen atom, [H]", "bond_dissociation_enthalpy_kj_per_mol": 463.5}
{"bond": "C-H", "radicals_formed": "C=C[C](S)N=C=O + hydrogen atom, [H]", "bond_dissociation_enthalpy_kj_per_mol": 326.7}
{"bond": "S-H", "radicals_formed": "C=CC([S])N=C=O + hydrogen atom, [H]", "bond_dissociation_enthalpy_kj_per_mol": 368.0}

CC(C)c1cocc1C(F)(F)F

{"bond": "C-C", "radicals_formed": "methyl radical, [CH3] + C[CH]c1cocc1C(F)(F)F", "bond_dissociation_enthalpy_kj_per_mol": 322.3}
{"bond": "C-C", "radicals_formed": "isopropyl radical, C[CH]C + FC(F)(F)c1[c]coc1", "bond_dissociation_enthalpy_kj_per_mol": 456.5}
{"bond": "C-C", "radicals_formed": "CC(C)c1[c]coc1 + F[C](F)F", "bond_dissociation_enthalpy_kj_per_mol": 486.9}
{"bond": "C-F", "radicals_formed": "CC(C)c1cocc1[C](F)F + fluorine atom, [F]", "bond_dissociation_enthalpy_kj_per_mol": 505.0}
{"bond": "C-H", "radicals_formed": "C[C](C)c1cocc1C(F)(F)F + hydrogen atom, [H]", "bond_dissociation_enthalpy_kj_per_mol": 369.5}
{"bond": "C-H", "radicals_formed": "CC(C)c1[c]occ1C(F)(F)F + hydrogen atom, [H]", "bond_dissociation_enthalpy_kj_per_mol": 502.4}
{"bond": "C-H", "radicals_formed": "CC(C)c1co[c]c1C(F)(F)F + hydrogen atom, [H]", "bond_dissociation_enthalpy_kj_per_mol": 506.1}